# Calculated conformers (gas phase, atoms numbered as in the SMILES, hydrogens last, from a machine-learned potential, ±0.4 kJ/mol)

## C=C(/C=C/c1cccs1)SC

conformer  shape                                                    ΔE (kJ/mol)
1          C1-C2-C3-C4 167°; C3-C4-C5-C6 176°; C1-C2-S10-C11 115°   0.0
2          C1-C2-C3-C4 -169°; C3-C4-C5-C6 -1°; C1-C2-S10-C11 -114°  4.8
3          C1-C2-C3-C4 -42°; C3-C4-C5-C6 177°; C1-C2-S10-C11 136°   6.4

## C=C(/C=C\c1cccs1)SC

conformer  shape                                                   ΔE (kJ/mol)
1          C1-C2-C3-C4 71°; C3-C4-C5-C6 175°; C1-C2-S10-C11 3°     0.0
2          C1-C2-C3-C4 73°; C3-C4-C5-C6 175°; C1-C2-S10-C11 -137°  1.1
3          C1-C2-C3-C4 80°; C3-C4-C5-C6 1°; C1-C2-S10-C11 -143°    6.6
4          C1-C2-C3-C4 -80°; C3-C4-C5-C6 1°; C1-C2-S10-C11 140°    6.6
5          C1-C2-C3-C4 134°; C3-C4-C5-C6 -27°; C1-C2-S10-C11 151°  8.6

## N/C=C\c1cccc(F)c1

conformer  shape                                ΔE (kJ/mol)
1          H11-N1-C2-C3 -23°; C2-C3-C4-C5 149°  0.0
2          H11-N1-C2-C3 156°; C2-C3-C4-C5 140°  5.7

## C=C[C@@H](O/C=C\C(=C)C)S(C)(=O)=O

conformer  shape                                                                                         ΔE (kJ/mol)
1          C1-C2-C3-O4 0°; C2-C3-O4-C5 -158°; C3-O4-C5-C6 -178°; C5-C6-C7-C8 176°; C2-C3-S10-C11 -68°    0.0
2          C1-C2-C3-O4 4°; C2-C3-O4-C5 -156°; C3-O4-C5-C6 -173°; C5-C6-C7-C8 2°; C2-C3-S10-C11 -69°      3.2
3          C1-C2-C3-O4 1°; C2-C3-O4-C5 -97°; C3-O4-C5-C6 -158°; C5-C6-C7-C8 -177°; C2-C3-S10-C11 -67°    4.5
4          C1-C2-C3-O4 12°; C2-C3-O4-C5 62°; C3-O4-C5-C6 174°; C5-C6-C7-C8 180°; C2-C3-S10-C11 -175°     10.0
5          C1-C2-C3-O4 134°; C2-C3-O4-C5 -69°; C3-O4-C5-C6 172°; C5-C6-C7-C8 -178°; C2-C3-S10-C11 -172°  10.4

## OC/C=C/C=C/[C@@H]1CO1

conformer  shape                                                                      ΔE (kJ/mol)
1          H10-O1-C2-C3 -56°; O1-C2-C3-C4 120°; C3-C4-C5-C6 -179°; C5-C6-C7-C8 -151°  0.0
2          H10-O1-C2-C3 -64°; O1-C2-C3-C4 -6°; C3-C4-C5-C6 180°; C5-C6-C7-C8 68°      4.1
3          H10-O1-C2-C3 -179°; O1-C2-C3-C4 0°; C3-C4-C5-C6 -179°; C5-C6-C7-C8 68°     5.8
4          H10-O1-C2-C3 170°; O1-C2-C3-C4 125°; C3-C4-C5-C6 -179°; C5-C6-C7-C8 68°    7.5
5          H10-O1-C2-C3 171°; O1-C2-C3-C4 127°; C3-C4-C5-C6 -179°; C5-C6-C7-C8 -86°   18.2